Bond lengths and angles of OC[C@@H]1C[C@H](/N=N/c2ncccn2)C1, computed (gas phase, atoms numbered as in the SMILES, hydrogens last)

{"bond": "O1-C2", "length_angstrom": 1.420}
{"bond": "C2-C3", "length_angstrom": 1.508}
{"bond": "C3-C4", "length_angstrom": 1.548}
{"bond": "C4-C5", "length_angstrom": 1.541}
{"bond": "C5-N6", "length_angstrom": 1.451}
{"bond": "N6=N7", "length_angstrom": 1.242}
{"bond": "N7-C8", "length_angstrom": 1.434}
{"bond": "C8:N9", "length_angstrom": 1.328}
{"bond": "N9:C10", "length_angstrom": 1.334}
{"bond": "C10:C11", "length_angstrom": 1.387}
{"bond": "C11:C12", "length_angstrom": 1.387}
{"bond": "C12:N13", "length_angstrom": 1.333}
{"bond": "C5-C14", "length_angstrom": 1.542}
{"bond": "C14-C3", "length_angstrom": 1.545}
{"bond": "N13:C8", "length_angstrom": 1.328}

{"angle": "O1-C2-C3", "value_degrees": 112.4}
{"angle": "C2-C3-C4", "value_degrees": 117.7}
{"angle": "C2-C3-C14", "value_degrees": 117.7}
{"angle": "C4-C3-C14", "value_degrees": 88.0}
{"angle": "C3-C4-C5", "value_degrees": 88.4}
{"angle": "C4-C5-N6", "value_degrees": 114.9}
{"angle": "C4-C5-C14", "value_degrees": 88.3}
{"angle": "N6-C5-C14", "value_degrees": 114.6}
{"angle": "C5-N6-N7", "value_degrees": 112.7}
{"angle": "N6-N7-C8", "value_degrees": 112.1}
{"angle": "N7-C8-N9", "value_degrees": 117.4}
{"angle": "N7-C8-N13", "value_degrees": 114.2}
{"angle": "N9-C8-N13", "value_degrees": 128.3}
{"angle": "C8-N9-C10", "value_degrees": 115.1}